# Enthalpies of isomers, calculated (gas phase, 298.15 K)

## C7H14N2O (±0.02 eV)

{"isomer": "CN(C)[C@@H]1CCN(C=O)C1", "relative_enthalpy_ev": 1.119}
{"isomer": "CC/C=N/C(=O)CN(C)C", "relative_enthalpy_ev": 1.617}
{"isomer": "NC[C@@H]1CC[C@@H](CN)C1=O", "relative_enthalpy_ev": 0.766}
{"isomer": "N=C(CC1CCC1)OCN", "relative_enthalpy_ev": 1.654}
{"isomer": "CC(=O)N[C@@H]1CCN(C)C1", "relative_enthalpy_ev": 0.582}
{"isomer": "C1C[C@@H]2COCN[C@H]2CN1", "relative_enthalpy_ev": 1.212}
{"isomer": "NCCN(C=O)CC1CC1", "relative_enthalpy_ev": 1.629}
{"isomer": "CC(=O)C/N=C/CN(C)C", "relative_enthalpy_ev": 1.899}
{"isomer": "CN1CCC(C(N)=O)CC1", "relative_enthalpy_ev": 0.303}
{"isomer": "CC(=O)NC[C@@H](N)C1CC1", "relative_enthalpy_ev": 1.065}
{"isomer": "NC(=O)N1CCCCCC1", "relative_enthalpy_ev": 0.000}
{"isomer": "C=CN1CCO[C@@H](CN)C1", "relative_enthalpy_ev": 1.918}

## C10H15F3N4OS (±0.013 eV)

{"isomer": "CCS[C@@H]1c2c(OC(F)(F)F)n[nH]c2CN[C@H]1CN", "relative_enthalpy_ev": 0.016}
{"isomer": "CCS[C@@H]1c2c(OC(F)(F)F)n[nH]c2CN[C@@H]1CN", "relative_enthalpy_ev": 0.000}

## C11H16N2 (±0.01 eV)

{"isomer": "NCC/N=C\\CCc1ccccc1", "relative_enthalpy_ev": 0.133}
{"isomer": "NCC/N=C/CCc1ccccc1", "relative_enthalpy_ev": 0.000}

## C7H7BrOS (±0.009 eV)

{"isomer": "O/C(=C\\Br)Cc1cccs1", "relative_enthalpy_ev": 0.000}
{"isomer": "O/C(=C/Br)Cc1cccs1", "relative_enthalpy_ev": 0.168}

## C7H8BrNO (±0.009 eV)

{"isomer": "C/N=C(\\CBr)c1ccco1", "relative_enthalpy_ev": 0.015}
{"isomer": "C/N=C(/CBr)c1ccco1", "relative_enthalpy_ev": 0.000}

## C4H8N2O (±0.014 eV)

{"isomer": "NCC1=NCCO1", "relative_enthalpy_ev": 1.099}
{"isomer": "N[C@@H]1CNC(=O)C1", "relative_enthalpy_ev": 0.192}
{"isomer": "NN1CCCC1=O", "relative_enthalpy_ev": 1.001}
{"isomer": "NC[C@@H]1CNC1=O", "relative_enthalpy_ev": 0.998}
{"isomer": "C=CCNC(N)=O", "relative_enthalpy_ev": 0.437}
{"isomer": "NC(=O)NC1CC1", "relative_enthalpy_ev": 0.669}
{"isomer": "NC[C@@H]1CC(=O)N1", "relative_enthalpy_ev": 0.951}
{"isomer": "C=CNC(=O)NC", "relative_enthalpy_ev": 0.545}
{"isomer": "COC1=NNCC1", "relative_enthalpy_ev": 2.008}
{"isomer": "C[C@@H]1NC(=O)[C@H]1N", "relative_enthalpy_ev": 0.882}
{"isomer": "C=C(C)NC(N)=O", "relative_enthalpy_ev": 0.196}
{"isomer": "N[C@@H]1CCC(=O)N1", "relative_enthalpy_ev": 0.000}

## C9H7ClO (±0.02 eV)

{"isomer": "C#Cc1c(Cl)cccc1CO", "relative_enthalpy_ev": 1.806}
{"isomer": "Cc1cc2ccc(Cl)cc2o1", "relative_enthalpy_ev": 0.000}

## C12H12O (±0.02 eV)

{"isomer": "CCc1ccc2cccc(O)c2c1", "relative_enthalpy_ev": 0.000}
{"isomer": "O[C@H]1C=C[C@H](c2ccccc2)C=C1", "relative_enthalpy_ev": 1.403}
{"isomer": "C=C(/C=C/[C@@H]1CO1)c1ccccc1", "relative_enthalpy_ev": 2.626}
{"isomer": "C#CC[C@@H]1O[C@H]1c1ccc(C)cc1", "relative_enthalpy_ev": 3.156}